# Computed geometry (isolated molecules, Å, at the energy minimum)

12
C5H3N3O
H -1.37 -1.82 -0.66
N -3.47 1.03 -0.58
C -0.04 1.15 0.21
N 0.60 -1.49 -0.15
N 1.21 0.75 0.42
C 1.46 -0.54 0.22
C -0.65 -1.07 -0.35
C -1.03 0.26 -0.18
C -2.38 0.68 -0.40
O 2.70 -0.96 0.42
H -0.26 2.19 0.37
H 3.22 -0.19 0.68

Structure: N#Cc1cnc(O)nc1

16
C4H9BrOS
H -1.29 -0.45 2.17
H -1.58 -2.28 -1.98
H 2.61 0.30 -0.18
H -2.31 -0.74 -1.48
C 0.32 0.34 1.03
C -1.05 -0.27 1.13
H 1.10 -0.31 1.43
O 0.58 0.73 -0.25
H -1.79 0.41 0.72
H 2.18 2.01 0.07
C 1.94 1.10 -0.48
Br 0.37 1.92 2.28
H 2.03 1.28 -1.55
C -1.42 -1.36 -1.41
H -0.56 -0.83 -1.80
S -1.15 -1.87 0.30

Structure: CO[C@@H](Br)CSC

29
C11H8Cl2F4NOPS
C -0.57 -0.43 1.63
C -0.83 0.38 2.86
O 1.30 0.94 1.05
C 0.47 -0.13 0.74
F 3.16 1.74 1.79
H -1.11 1.36 -3.80
P 1.06 1.26 -2.78
H -0.53 -0.17 3.75
H 1.30 2.80 -0.92
S 1.93 -0.25 -1.60
C -0.56 0.57 -3.29
H 0.13 3.39 -2.13
Cl 0.02 -2.75 -2.23
F 2.10 0.35 3.05
H -1.90 0.59 2.94
N -2.74 -4.22 -0.47
C -1.20 -2.23 0.10
H -0.40 -0.25 -3.98
H -0.29 1.32 2.83
C -2.05 -3.33 -0.22
C 0.66 -0.77 -0.48
C -0.17 -1.85 -0.78
C 0.48 2.52 -1.56
H -1.15 0.23 -2.44
F -0.58 2.09 -0.76
C -1.38 -1.50 1.28
C 2.41 0.66 1.79
Cl -2.66 -1.97 2.33
F 3.11 -0.36 1.30

Structure: Cc1c(Cl)c(C#N)c(Cl)c(S[P@@](C)CF)c1OC(F)(F)F

24
C10H10FNO2
H -0.19 0.62 -2.54
H -0.22 3.88 0.67
C 1.39 -1.10 0.97
H 0.69 -2.63 -1.99
H -0.53 -4.23 1.92
C 0.44 -1.57 0.08
C 1.60 -1.79 2.16
C -0.78 2.71 -1.06
C -0.26 -2.73 0.41
F -1.41 4.93 -0.56
C -0.41 1.36 -0.50
H 0.03 3.07 -1.69
H 1.96 -0.20 0.76
H -1.65 2.60 -1.71
H -1.02 -3.13 -0.24
H -1.92 3.40 0.64
N 0.92 -2.90 2.50
O -0.40 1.17 0.71
C -1.08 3.72 0.03
C -0.10 0.34 -1.50
O 0.35 -1.78 -2.30
H 2.33 -1.45 2.87
C 0.22 -0.94 -1.24
C 0.01 -3.34 1.63

Structure: O=C(/C=C(/O)c1ccncc1)CCF

24
C10H10FNO2
H -4.01 -1.83 -1.59
H 2.08 0.99 -0.91
C 2.20 1.27 0.12
C 1.57 1.23 2.42
H -2.87 -3.16 -1.83
C -3.16 -2.17 -2.17
H 0.92 0.91 3.22
H 2.88 2.35 3.69
C -2.01 -1.20 -2.08
C 2.67 2.03 2.68
H -1.18 -1.54 -2.71
C 0.14 -0.00 0.80
N 3.52 2.46 1.74
H -2.31 -0.22 -2.46
O -2.09 -1.60 0.27
H -1.18 -1.09 1.53
O -0.41 -0.57 1.87
F -3.55 -2.26 -3.50
H 0.10 0.30 -1.30
C 3.27 2.07 0.49
C 1.31 0.84 1.11
C -1.51 -1.03 -0.67
H 3.98 2.41 -0.26
C -0.36 -0.19 -0.45

Structure: O=C(/C=C(\O)c1ccncc1)CCF

46
C16H24N4OS
H -1.24 1.53 -2.43
C 0.11 4.40 0.10
C -0.33 1.98 -2.03
C 0.32 0.50 -0.59
H -0.83 4.51 0.65
H -2.64 2.70 -1.40
N -0.90 -0.90 2.30
H -3.58 2.57 0.04
C -0.57 -4.53 0.21
H -0.49 -5.46 -0.34
H 0.83 5.08 0.53
S -1.09 -0.68 -0.80
H -0.69 -3.32 3.37
H -0.39 -1.17 4.20
C -0.32 1.94 -0.46
H 3.12 -1.43 -0.40
C -0.69 -3.31 2.29
C 2.36 -0.70 -2.27
C -1.64 2.03 0.27
H -0.67 -3.31 -1.56
H 1.60 2.91 -0.28
H 1.54 -2.04 -0.79
H 1.26 -0.56 1.10
O -1.73 1.73 1.46
C 0.81 0.97 -1.97
C -0.81 -2.09 1.61
C -0.68 -3.33 -0.48
H -0.07 4.70 -0.93
H 3.20 0.00 -2.32
H 0.75 2.68 1.23
H -0.14 2.93 -2.52
H -1.23 -0.07 1.82
N -2.69 2.53 -0.42
C -0.57 -4.51 1.60
N 1.21 -0.03 -2.91
C -0.79 -2.11 0.20
C 0.62 2.96 0.19
C 1.51 -0.10 0.14
H -0.48 -5.43 2.15
H 1.72 1.55 -1.77
H 0.46 -0.70 -3.01
H 2.22 0.71 0.34
H 2.64 -1.57 -2.86
C 2.15 -1.14 -0.80
N -1.20 -0.88 3.67
H -1.96 -1.52 3.88

Structure: CC[C@@]1(C(N)=O)C[C@@H]2NCCC[C@]21Sc1ccccc1NN